Electron affinities of radicals (calculated, isolated molecules, 298.15 K, ±0.02 eV)

radical                                 anion                                    electron affinity (eV)
C1CC[N]C1                               C1CC[N-]C1                               0.625
[NH]CNC1CCC2CNCCC2(C(=O)c2nn[nH]n2)OC1  [NH-]CNC1CCC2CNCCC2(C(=O)c2nn[nH]n2)OC1  1.332
NC[N]C1CCC2CNCCC2(C(=O)c2nn[nH]n2)OC1   NC[N-]C1CCC2CNCCC2(C(=O)c2nn[nH]n2)OC1   1.376
CS(=O)[CH]OB(O)O                        CS(=O)[CH-]OB(O)O                        1.916
[CH2]C(=O)Nc1ccncc1C(N)=O               [CH2-]C(=O)Nc1ccncc1C(N)=O               2.212
CC(=O)[CH]CC(O)(O)N(C)C                 CC(=O)[CH-]CC(O)(O)N(C)C                 2.373
C=Cc1cccc(OCC[O])c1                     C=Cc1cccc(OCC[O-])c1                     2.440
[CH2]S(=O)COB(O)O                       [CH2-]S(=O)COB(O)O                       2.449
[CH2]C(=O)CCC(O)(O)N(C)C                [CH2-]C(=O)CCC(O)(O)N(C)C                2.623
C#Cc1c[nH]c(S([CH2])(=O)=O)n1           C#Cc1c[nH]c(S([CH2-])(=O)=O)n1           2.738
CC(=O)CCC([O])(O)N(C)C                  CC(=O)CCC([O-])(O)N(C)C                  2.812
[C]#Cc1c[nH]c(S(C)(=O)=O)n1             [C-]#Cc1c[nH]c(S(C)(=O)=O)n1             3.302
CS(=O)COB([O])O                         CS(=O)COB([O-])O                         3.661
CC(=O)[N]c1ccncc1C(N)=O                 CC(=O)[N-]c1ccncc1C(N)=O                 3.705
C#CC1=C[N]C(S(C)(=O)=O)=N1              C#Cc1c[n-]c(S(C)(=O)=O)n1                3.715
CC(=O)Nc1ccncc1C([NH])=O                CC(=O)Nc1ccncc1C([NH-])=O                3.844
NCNC1CCC2CNCCC2(C(=O)C2=N[N]N=N2)OC1    NCNC1CCC2CNCCC2(C(=O)c2nn[n-]n2)OC1      4.652